**Calculated deprotonation enthalpies of CC(C)CCc1cccc(S(C)(=O)=O)c1 (isolated molecules, 298.15 K, ±0.6 kcal/mol)**

| ion formed | atom | deprotonation enthalpy (kcal/mol) |
| --- | --- | --- |
| [CH2-]S(=O)(=O)c1cccc(CCC(C)C)c1 | C | 363.5 |